## Enthalpies of homolysis, computed (gas phase, 298.15 K, some bonds left out, from a machine-learned potential, ±2 kJ/mol)

### COC(=O)N1C=CNC=C1

bond: radicals formed, enthalpy of homolysis (kJ/mol)
- C-O: methoxy radical (C[O]) + O=[C]N1C=CNC=C1, 414.4
- C-N: CO[C]=O + C1=CNC=C[N]1, 271.3
- C-H: [CH2]OC(=O)N1C=CNC=C1 + hydrogen atom ([H]), 414.4
- C-H: COC(=O)N1[C]=CNC=C1 + hydrogen atom ([H]), 457.9
- C-H: COC(=O)N1C=[C]NC=C1 + hydrogen atom ([H]), 442.9
- N-H: COC(=O)N1C=C[N]C=C1 + hydrogen atom ([H]), 280.5

### C#CCC(O)(C#N)CN

- C-C: [C]#C + [CH2]C(O)(C#N)CN, 528.2
- C-C: C#C[CH2] + N#C[C](O)CN, 280.8
- C-O: C#CC[C](C#N)CN + hydroxyl radical ([OH]), 378.7
- C-C: C#CC[C](O)CN + [C]#N, 471.5
- C-C: C#CC[C](O)C#N + [CH2]N, 316.5
- C-N: C#CCC([CH2])(O)C#N + amino radical ([NH2]), 381.3
- C-H: [C]#CCC(O)(C#N)CN + hydrogen atom ([H]), 559.6
- C-H: C#C[CH]C(O)(C#N)CN + hydrogen atom ([H]), 381.4
- O-H: C#CCC([O])(C#N)CN + hydrogen atom ([H]), 455.7
- C-H: C#CCC(O)(C#N)[CH]N + hydrogen atom ([H]), 397.1
- N-H: C#CCC(O)(C#N)C[NH] + hydrogen atom ([H]), 427.2

### FC(F)(F)c1ccc(C=C=CC2CO2)cc1

- C-F: fluorine atom ([F]) + F[C](F)c1ccc(C=C=CC2CO2)cc1, 493.2
- C-C: F[C](F)F + C(=Cc1cc[c]cc1)=CC1CO1, 463.8
- C-C: FC(F)(F)c1cc[c]cc1 + [CH]=C=CC1CO1, 398.2
- C-C: [CH]=C=Cc1ccc(C(F)(F)F)cc1 + [CH]1CO1, 336.0
- C-H: FC(F)(F)c1[c]cc(C=C=CC2CO2)cc1 + hydrogen atom ([H]), 477.5
- C-H: FC(F)(F)c1c[c]c(C=C=CC2CO2)cc1 + hydrogen atom ([H]), 475.3
- C-H: FC(F)(F)c1ccc([C]=C=CC2CO2)cc1 + hydrogen atom ([H]), 359.0
- C-H: FC(F)(F)c1ccc(C=C=[C]C2CO2)cc1 + hydrogen atom ([H]), 353.2
- C-H: FC(F)(F)c1ccc(C=C=C[C]2CO2)cc1 + hydrogen atom ([H]), 406.7
- C-H: FC(F)(F)c1ccc(C=C=CC2[CH]O2)cc1 + hydrogen atom ([H]), 433.1

### NC(=O)c1ccc(Cc2ccccc2)cc1

- C-N: amino radical ([NH2]) + O=[C]c1ccc(Cc2ccccc2)cc1, 408.9
- C-C: N[C]=O + [c]1ccc(Cc2ccccc2)cc1, 422.6
- C-C: NC(=O)c1cc[c]cc1 + benzyl radical ([CH2]c1ccccc1), 381.1
- C-C: [CH2]c1ccc(C(N)=O)cc1 + phenyl radical ([c]1ccccc1), 376.8
- N-H: [NH]C(=O)c1ccc(Cc2ccccc2)cc1 + hydrogen atom ([H]), 461.4
- C-H: NC(=O)c1[c]cc(Cc2ccccc2)cc1 + hydrogen atom ([H]), 462.6
- C-H: NC(=O)c1c[c]c(Cc2ccccc2)cc1 + hydrogen atom ([H]), 471.9
- C-H: NC(=O)c1ccc([CH]c2ccccc2)cc1 + hydrogen atom ([H]), 346.0
- C-H: NC(=O)c1ccc(Cc2[c]cccc2)cc1 + hydrogen atom ([H]), 471.1
- C-H: NC(=O)c1ccc(Cc2c[c]ccc2)cc1 + hydrogen atom ([H]), 471.0
- C-H: NC(=O)c1ccc(Cc2cc[c]cc2)cc1 + hydrogen atom ([H]), 472.6

### NCC1CC(=O)N(Cc2ccccc2)C1

- C-N: amino radical ([NH2]) + [CH2]C1CC(=O)N(Cc2ccccc2)C1, 361.8
- C-C: [CH2]N + O=C1C[CH]CN1Cc1ccccc1, 340.4
- C-N: NCC1C[N]C(=O)C1 + benzyl radical ([CH2]c1ccccc1), 350.5
- C-C: [CH2]N1CC(CN)CC1=O + phenyl radical ([c]1ccccc1), 401.9
- N-H: [NH]CC1CC(=O)N(Cc2ccccc2)C1 + hydrogen atom ([H]), 416.7
- C-H: N[CH]C1CC(=O)N(Cc2ccccc2)C1 + hydrogen atom ([H]), 387.8
- C-H: NC[C]1CC(=O)N(Cc2ccccc2)C1 + hydrogen atom ([H]), 406.7
- C-H: NCC1[CH]C(=O)N(Cc2ccccc2)C1 + hydrogen atom ([H]), 399.6
- C-H: NCC1CC(=O)N([CH]c2ccccc2)C1 + hydrogen atom ([H]), 359.0
- C-H: NCC1CC(=O)N(Cc2[c]cccc2)C1 + hydrogen atom ([H]), 471.3
- C-H: NCC1CC(=O)N(Cc2c[c]ccc2)C1 + hydrogen atom ([H]), 470.6
- C-H: NCC1CC(=O)N(Cc2cc[c]cc2)C1 + hydrogen atom ([H]), 471.9
- C-H: NCC1[CH]N(Cc2ccccc2)C(=O)C1 + hydrogen atom ([H]), 385.8

### COCNCC(=O)OC

- C-O: methyl radical ([CH3]) + COC(=O)CNC[O], 353.5
- C-O: methoxy radical (C[O]) + [CH2]NCC(=O)OC, 349.7
- C-N: [CH2]OC + COC(=O)C[NH], 355.9
- C-N: COC[NH] + [CH2]C(=O)OC, 340.3
- C-C: [CH2]NCOC + CO[C]=O, 369.3
- C-O: COCNC[C]=O + methoxy radical (C[O]), 419.8
- C-H: [CH2]OCNCC(=O)OC + hydrogen atom ([H]), 409.5
- C-H: CO[CH]NCC(=O)OC + hydrogen atom ([H]), 400.0
- N-H: COC[N]CC(=O)OC + hydrogen atom ([H]), 418.8
- C-H: COCN[CH]C(=O)OC + hydrogen atom ([H]), 340.6
- C-H: [CH2]OC(=O)CNCOC + hydrogen atom ([H]), 416.8

### O=C(O)CC(F)F

- C-O: O=[C]CC(F)F + hydroxyl radical ([OH]), 461.8
- C-C: O=[C]O + [CH2]C(F)F, 390.0
- C-C: [CH2]C(=O)O + F[CH]F, 377.5
- C-F: O=C(O)C[CH]F + fluorine atom ([F]), 506.0
- O-H: [O]C(=O)CC(F)F + hydrogen atom ([H]), 466.3
- C-H: O=C(O)[CH]C(F)F + hydrogen atom ([H]), 411.5
- C-H: O=C(O)C[C](F)F + hydrogen atom ([H]), 430.7

### CC(=O)OCCC(C)Cc1ccccc1

- C-C: methyl radical ([CH3]) + CC(CCO[C]=O)Cc1ccccc1, 393.3
- C-O: acetyl radical (C[C]=O) + CC(CC[O])Cc1ccccc1, 418.8
- C-O: CC([O])=O + [CH2]CC(C)Cc1ccccc1, 372.2
- C-C: [CH2]OC(C)=O + [CH2]C(C)Cc1ccccc1, 374.2
- C-C: [CH2]COC(C)=O + C[CH]Cc1ccccc1, 374.2
- C-C: CC(=O)OCC[CH]Cc1ccccc1 + methyl radical ([CH3]), 368.9
- C-C: C[CH]CCOC(C)=O + benzyl radical ([CH2]c1ccccc1), 319.6
- C-C: [CH2]C(C)CCOC(C)=O + phenyl radical ([c]1ccccc1), 432.2
- C-H: [CH2]C(=O)OCCC(C)Cc1ccccc1 + hydrogen atom ([H]), 413.6
- C-H: CC(=O)O[CH]CC(C)Cc1ccccc1 + hydrogen atom ([H]), 408.1
- C-H: CC(=O)OC[CH]C(C)Cc1ccccc1 + hydrogen atom ([H]), 417.8
- C-H: C[C](CCOC(C)=O)Cc1ccccc1 + hydrogen atom ([H]), 401.0
- C-H: [CH2]C(CCOC(C)=O)Cc1ccccc1 + hydrogen atom ([H]), 422.5
- C-H: CC(=O)OCCC(C)[CH]c1ccccc1 + hydrogen atom ([H]), 370.6
- C-H: CC(=O)OCCC(C)Cc1[c]cccc1 + hydrogen atom ([H]), 470.3
- C-H: CC(=O)OCCC(C)Cc1c[c]ccc1 + hydrogen atom ([H]), 470.6
- C-H: CC(=O)OCCC(C)Cc1cc[c]cc1 + hydrogen atom ([H]), 472.4